# Bond strengths, calculated (gas phase, 298.15 K, from a machine-learned potential, ±2 kJ/mol)

## CC(OC(F)(F)F)c1cnnnc1NO

bond: radicals formed, bond dissociation enthalpy (kJ/mol)
- C-F: CC(O[C](F)F)c1cnnnc1NO + [F], 534
- C-H: CC(OC(F)(F)F)c1[c]nnnc1NO + [H], 456
- C-H: [CH2]C(OC(F)(F)F)c1cnnnc1NO + [H], 433
- C-O: CC([O])c1cnnnc1NO + F[C](F)F, 433
- C-C: C[CH]OC(F)(F)F + ONc1[c]cnnn1, 418
- C-H: C[C](OC(F)(F)F)c1cnnnc1NO + [H], 378
- C-N: CC(OC(F)(F)F)c1[c]nnnc1 + [NH]O, 360
- C-O: C[CH]c1cnnnc1NO + [O]C(F)(F)F, 355
- C-C: [CH3] + ONc1nnncc1[CH]OC(F)(F)F, 331
- N-H: CC(OC(F)(F)F)c1cnnnc1[N]O + [H], 326
- O-H: CC(OC(F)(F)F)c1cnnnc1N[O] + [H], 312
- N-O: CC(OC(F)(F)F)c1cnnnc1[NH] + [OH], 233

## ClC1CCCC1C1CC1

- C-H: ClC1CCCC1C1[CH]C1 + [H], 456
- C-H: ClC1CCCC1[C]1CC1 + [H], 445
- C-H: ClC1[CH]CCC1C1CC1 + [H], 409
- C-H: ClC1CC[CH]C1C1CC1 + [H], 407
- C-H: ClC1C[CH]CC1C1CC1 + [H], 405
- C-H: Cl[C]1CCCC1C1CC1 + [H], 400
- C-C: ClC1[CH]CCC1 + [CH]1CC1, 395
- C-H: ClC1CCC[C]1C1CC1 + [H], 381
- C-Cl: [Cl] + [CH]1CCCC1C1CC1, 350